Computed tautomers (gas phase, 298.15 K, from a machine-learned potential, ±1.5 kJ/mol)

tautomer A: tautomer B; ΔH (A to B) (kJ/mol); ΔG (A to B) (kJ/mol); B at equilibrium (%)
CC(N=O)C1CO1: CC(=NO)C1CO1; -73.7; -71.6; >99
N#CC1=CCC(=S)S1: N#Cc1ccc(S)s1; -47.9; -49.1; >99
CC1C=CN=CC1=O: Cc1ccncc1O; -99.6; -98.2; >99